## Computed conformers of C#CCCC(OC)(OC)c1ccc(N)cc1 (gas phase, atoms numbered as in the SMILES, hydrogens last, ±0.004 eV)

conformer,shape,energy above the lowest (eV)
1,C2-C3-C4-C5 177°; C3-C4-C5-O6 -177°; C4-C5-O6-C7 -180°; C4-C5-O8-C9 -57°; C4-C5-C10-C11 -112°,0.000
2,C2-C3-C4-C5 176°; C3-C4-C5-O6 -57°; C4-C5-O6-C7 -57°; C4-C5-O8-C9 180°; C4-C5-C10-C11 67°,0.002
3,C2-C3-C4-C5 75°; C3-C4-C5-O6 176°; C4-C5-O6-C7 180°; C4-C5-O8-C9 -60°; C4-C5-C10-C11 70°,0.058
4,C2-C3-C4-C5 -177°; C3-C4-C5-O6 63°; C4-C5-O6-C7 172°; C4-C5-O8-C9 -55°; C4-C5-C10-C11 90°,0.061